One bond to hydrogen stretched or pressed: computed positions (Å) and forces (eV/Å, ±0.009); atoms in the order of the SMILES, hydrogens last

| molecule | bond | relaxed length (Å) | length (Å) | force on H, away from its neighbour (eV/Å) | energy above the relaxed shape (eV) |
| --- | --- | --- | --- | --- | --- |
| CN(Cc1ccc(Cl)cc1)C(=O)COC(F)(F)F | C1–H19 | 1.09 | 1.30 | -4.16 | 0.55 |
| CC(C)(C)/C=C\[C@@H](O)S(C)(=O)=O | C1–H14 | 1.09 | 1.00 | 3.68 | 0.15 |
| COC(=O)CNC(C)=O | N6–H15 | 1.00 | 0.93 | 4.80 | 0.18 |
| C=CCC(=O)CCC(=O)C=O | C10–H21 | 1.11 | 1.32 | -3.60 | 0.49 |
| CP(C)[C@@H]1C(=O)N[C@H]1S | C1–H12 | 1.09 | 0.99 | 3.77 | 0.15 |
| O=P(O)(O)[C@@H]1CCC[C@@H]1CO | C6–H15 | 1.09 | 0.96 | 6.32 | 0.36 |

CN(Cc1ccc(Cl)cc1)C(=O)COC(F)(F)F

29
positions, forces
C -1.48 0.61 0.19 -2.15 -2.61 -0.97
N -0.29 0.08 0.83 -0.19 -0.13 -0.06
C 0.85 0.98 0.91 -0.01 0.02 -0.04
C 1.55 1.13 -0.42 0.02 -0.02 -0.02
C 2.25 0.05 -0.96 -0.01 0.03 0.02
C 2.89 0.16 -2.18 0.00 0.01 -0.01
C 2.83 1.37 -2.87 0.00 0.00 0.01
Cl 3.63 1.52 -4.40 -0.01 0.00 0.00
C 2.14 2.46 -2.36 0.01 -0.04 0.02
C 1.50 2.33 -1.13 0.01 0.03 -0.02
C -0.13 -1.19 1.26 0.02 -0.07 0.03
O 0.94 -1.65 1.63 -0.02 0.03 -0.01
C -1.36 -2.09 1.28 -0.02 0.00 0.00
O -2.40 -1.44 2.03 0.02 -0.04 0.04
C -3.59 -2.04 1.97 0.03 0.00 -0.01
F -4.42 -1.39 2.75 -0.02 0.02 0.01
F -4.09 -2.05 0.73 0.00 -0.01 -0.01
F -3.54 -3.32 2.37 0.00 -0.03 0.01
H -2.29 -0.34 -0.16 2.55 3.11 1.05
H -1.19 1.15 -0.70 -0.09 -0.13 -0.06
H -2.01 1.28 0.87 -0.14 -0.16 -0.03
H 1.53 0.58 1.66 -0.02 0.00 0.00
H 0.48 1.95 1.24 0.00 0.02 0.01
H 2.30 -0.88 -0.40 0.00 -0.02 0.00
H 3.44 -0.66 -2.60 0.00 0.00 0.00
H 2.11 3.39 -2.91 0.00 0.02 -0.01
H 0.97 3.17 -0.72 0.00 0.00 0.00
H -1.70 -2.31 0.27 0.02 -0.01 0.03
H -1.06 -3.01 1.78 0.01 0.00 0.01

CC(C)(C)/C=C\[C@@H](O)S(C)(=O)=O

28
positions, forces
C 0.01 2.42 -0.17 -0.44 -2.69 -2.12
C -0.89 1.38 0.50 0.01 -0.07 -0.09
C -2.24 2.02 0.82 -0.01 -0.01 0.00
C -0.24 0.93 1.81 -0.01 0.01 0.00
C -1.14 0.29 -0.51 -0.03 0.01 0.03
C -0.73 -0.98 -0.64 0.03 -0.03 0.01
C 0.20 -1.77 0.21 0.01 0.02 -0.01
O -0.14 -3.13 0.10 -0.02 0.00 0.00
S 1.93 -1.60 -0.32 -0.01 0.01 0.01
C 1.90 -1.89 -2.05 -0.02 0.01 -0.02
O 2.63 -2.69 0.31 0.01 -0.01 0.01
O 2.36 -0.25 -0.08 0.00 0.00 0.00
H 0.99 2.00 -0.40 -0.02 -0.05 -0.05
H 0.14 3.20 0.45 0.47 2.86 2.27
H -0.44 2.79 -1.09 0.00 -0.05 -0.05
H -2.73 2.37 -0.08 0.00 0.00 0.00
H -2.90 1.30 1.31 0.01 0.01 -0.01
H -2.10 2.87 1.49 0.00 0.00 0.01
H 0.78 0.57 1.66 0.01 0.00 0.00
H -0.83 0.15 2.29 0.00 0.00 0.01
H -0.20 1.78 2.49 0.01 0.00 0.01
H -1.80 0.63 -1.31 0.00 0.01 0.00
H -1.08 -1.54 -1.49 0.00 0.00 -0.01
H 0.24 -1.44 1.25 0.00 0.00 0.00
H 0.54 -3.63 0.55 0.01 -0.01 0.00
H 1.38 -1.07 -2.55 0.01 -0.02 0.01
H 2.94 -1.94 -2.36 0.01 0.00 0.00
H 1.41 -2.84 -2.24 0.00 0.01 0.00

COC(=O)CNC(C)=O

18
positions, forces
C -1.18 3.46 0.50 -0.01 0.01 -0.02
O -0.68 2.43 -0.36 -0.01 0.00 -0.01
C -0.46 1.26 0.24 0.02 -0.01 -0.04
O -0.66 1.05 1.41 0.00 -0.01 0.02
C 0.07 0.24 -0.73 0.01 0.02 -0.03
N 0.31 -0.99 -0.03 1.01 0.09 -4.60
C 0.80 -2.07 -0.68 0.00 0.05 -0.05
C 1.01 -3.31 0.16 0.03 0.02 0.00
O 1.06 -2.04 -1.87 0.00 -0.01 0.02
H -2.12 3.15 0.94 0.00 0.00 0.00
H -1.33 4.32 -0.14 0.00 -0.01 0.01
H -0.47 3.67 1.28 0.01 0.00 0.01
H -0.65 0.10 -1.54 0.01 0.01 -0.01
H 0.98 0.62 -1.19 -0.01 0.00 0.00
H 0.11 -1.01 0.88 -1.01 -0.15 4.69
H 0.42 -4.12 -0.27 -0.01 -0.01 0.00
H 0.73 -3.17 1.20 -0.01 0.01 0.01
H 2.06 -3.59 0.10 -0.03 0.01 0.00

C=CCC(=O)CCC(=O)C=O

21
positions, forces
C -4.04 0.18 0.50 0.01 0.01 -0.02
C -2.86 -0.43 0.44 0.01 -0.01 0.02
C -1.78 -0.05 -0.52 0.01 -0.02 0.01
C -0.44 0.19 0.13 -0.03 0.00 0.00
O -0.20 -0.13 1.27 0.00 0.00 -0.01
C 0.61 0.85 -0.74 0.02 -0.01 0.01
C 2.00 0.72 -0.15 0.04 0.03 0.01
C 2.44 -0.71 -0.11 -0.12 -0.40 -0.13
O 1.86 -1.62 -0.66 0.04 0.14 0.05
C 3.72 -1.03 0.64 1.23 -2.66 0.49
O 4.42 -0.18 1.14 -0.34 -0.58 -0.26
H -4.79 -0.13 1.21 -0.01 0.00 0.02
H -4.28 1.00 -0.16 -0.01 0.00 0.00
H -2.63 -1.24 1.12 0.00 0.01 0.00
H -1.61 -0.86 -1.25 0.00 0.01 0.00
H -2.06 0.83 -1.11 0.00 0.01 -0.01
H 0.33 1.90 -0.85 0.01 -0.01 0.00
H 0.56 0.41 -1.74 0.00 0.00 -0.01
H 2.04 1.12 0.86 0.01 0.00 0.00
H 2.74 1.28 -0.73 -0.01 -0.01 0.01
H 4.01 -2.32 0.69 -0.87 3.49 -0.18

CP(C)[C@@H]1C(=O)N[C@H]1S

19
positions, forces
C 0.40 1.00 -2.24 3.08 -1.08 1.46
P 0.13 -0.60 -1.39 0.06 0.00 0.03
C 1.77 -0.81 -0.59 0.00 -0.03 -0.02
C -0.85 0.03 0.05 0.00 0.01 -0.02
C -0.11 0.92 1.06 0.01 0.01 0.01
O 0.45 1.98 1.04 -0.01 -0.01 0.00
N -0.27 -0.02 2.05 0.00 0.00 0.01
C -1.04 -0.95 1.24 0.00 -0.01 0.00
S -2.71 -1.34 1.79 -0.01 0.02 0.00
H 0.78 1.76 -1.56 0.05 -0.05 0.01
H 1.13 0.84 -3.04 0.05 -0.02 0.05
H -0.45 1.31 -2.65 -3.23 1.17 -1.55
H 1.74 -1.63 0.13 0.00 0.00 0.00
H 2.11 0.10 -0.09 0.00 0.01 0.00
H 2.49 -1.08 -1.36 -0.01 0.00 0.02
H -1.78 0.46 -0.31 0.00 -0.01 0.01
H -0.02 -0.03 3.02 0.00 0.01 0.00
H -0.55 -1.92 1.10 0.00 -0.01 0.00
H -3.14 -0.07 1.80 0.00 -0.02 0.00

O=P(O)(O)[C@@H]1CCC[C@@H]1CO

24
positions, forces
O 0.36 1.43 2.54 -0.01 -0.02 0.00
P -0.30 0.21 2.04 0.02 0.02 -0.01
O -1.69 -0.14 2.70 -0.01 0.00 0.01
O 0.52 -1.12 2.28 -0.04 0.00 -0.01
C -0.72 0.30 0.30 -0.05 0.08 -0.01
C -1.18 -1.00 -0.38 -3.25 4.67 -2.07
C -0.91 -0.78 -1.89 -0.03 0.05 -0.01
C -0.20 0.59 -2.00 -0.01 0.02 -0.01
C 0.40 0.85 -0.61 0.01 0.00 -0.02
C 1.74 0.14 -0.50 0.02 -0.01 -0.01
O 2.35 0.21 0.79 0.00 -0.02 0.00
H -1.70 0.05 3.65 -0.01 0.00 0.00
H 1.42 -0.96 1.95 0.03 0.00 0.00
H -1.53 1.03 0.26 0.01 0.01 0.00
H -0.67 -1.74 -0.04 3.38 -4.89 2.16
H -2.22 -1.21 -0.16 -0.05 0.09 -0.05
H -1.82 -0.79 -2.47 0.00 0.00 -0.01
H -0.27 -1.58 -2.28 0.00 -0.02 0.01
H -0.92 1.37 -2.23 0.00 -0.01 0.01
H 0.56 0.60 -2.79 0.00 0.00 0.00
H 0.55 1.92 -0.43 0.00 0.00 0.00
H 2.42 0.58 -1.24 -0.01 -0.01 0.01
H 1.64 -0.92 -0.73 0.00 0.01 0.00
H 2.12 1.05 1.20 -0.01 0.02 0.00